Isomers of C12H17N3O4S (computed, gas phase, 298.15 K, from a machine-learned potential, ±0.04 eV)

isomer: ΔH relative to the lowest isomer listed (eV)
CN[C@@H]1CC[C@@H](S(=O)(=O)c2ccccn2)C[C@H]1[N+](=O)[O-]: 2.010
CC[C@@H]1CCN(CO)[C@]2(S(=O)(=O)c3cccnn3)O[C@H]12: 1.884
O=S(=O)(Nc1cccc(NO)c1)[C@@]12CCCN[C@@H]1OC2: 1.651
NC(=O)[C@@](/C=N/O)(CO)[C@H]1C[C@@H]([C@@H](O)c2nccs2)C1: 0.784
CC[C@@](C)(c1c(CO)ncc(OC)c1C#N)S(N)(=O)=O: 0.260
NS(=O)(=O)c1cc(C(=O)C[C@@H]2CCNCCO2)ccn1: 0.000